## Isomers (calculated, isolated molecules, 298.15 K, ±1.8 kJ/mol)

### C5H7N3O

isomer	enthalpy above the lowest of these (kJ/mol)
C=C(C)NC(=O)NC#N	105
Nc1nccc(CO)n1	48
C=CNC(=O)NCC#N	109
COc1ccnc(N)n1	50
N#CN1C[C@H](N)CC1=O	108
N#CNC(=O)NC1CC1	154
N#C[C@H]1CC(=O)N(N)C1	147
Cc1c[nH]c(=O)nc1N	0
NC(=O)c1ccc(N)[nH]1	17
C=CCNC(=O)NC#N	128
C/N=C(\CC#N)C(N)=O	97
CC(=O)Nc1cnc[nH]1	34

### C7H11NOSi

isomer	enthalpy above the lowest of these (kJ/mol)
OCCc1cccnc1[SiH3]	0
C=C[C@H]([SiH3])O/C=C\CC#N	157